Reaction energies, calculated (isolated molecules, 298.15 K, machine-learned potential, ±0.5 kcal/mol)

reaction: type | ΔH (kcal/mol) | Gibbs energy of reaction (kcal/mol)
O=[N+]([O-])C1(Cl)CN1 + Cl -> O=[N+]([O-])C1CN1 + ClCl: reverse of the chlorination of a saturated carbon | 23.3 | 22.7
SC1(Cl)CN1 + Cl -> SC1CN1 + ClCl: reverse of the chlorination of a saturated carbon | 27.4 | 26.8
[SiH3]C1(Cl)CN1 + Cl -> [SiH3]C1CN1 + ClCl: reverse of the chlorination of a saturated carbon | 30.4 | 30.0
O=[N+]([O-])c1cnccc1C1CN1 + O -> c1cc(C2CN2)ccn1 + O[N+](=O)[O-]: reverse of the nitration of the aromatic ring with nitric acid | 26.7 | 25.1
C#CCC1CN1CC=O + [H][H] -> C#CCC1CN1CCO: reverse of the loss of hydrogen from the alcohol | -21.2 | -11.3
C#CC1CN1CC=C -> C#CCN1CC1C#C + [H][H]: reverse of the hydrogenation of the C#C bond to C=C | 41.8 | 32.7
CCCCN1CC1 -> C1CC(N2CC2)C1 + [H][H]: reverse of the opening of the four-membered ring with hydrogen | 32.5 | 25.4
CC(C)N1CC1 -> C1CC1N1CC1 + [H][H]: reverse of the opening of the three-membered ring with hydrogen | 40.3 | 32.2
ClC1CN1C1CO1 + Cl -> C1OC1N1CC1 + ClCl: reverse of the chlorination of a saturated carbon | 31.7 | 31.0
CC(C)(Br)C1CN1C=O -> C=C(C)C1CN1C=O + Br: reverse of the addition of hydrogen bromide to the C=C bond | 18.7 | 7.4
CCN1CC1C(C)CBr -> C=C(C)C1CN1CC + Br: reverse of the addition of hydrogen bromide to the C=C bond | 16.8 | 5.6
CC(C)C1CN1S(C)=O -> C=C(C)C1CN1S(C)=O + [H][H]: reverse of the hydrogenation of the C=C bond | 29.2 | 20.5